Proton affinities of Cc1ccc(CC(O)CN)cc1 (computed, isolated molecules, 298.15 K, ±2 kJ/mol)

| ion formed | atom | proton affinity (kJ/mol) |
| --- | --- | --- |
| Cc1ccc(CC(O)C[NH3+])cc1 | N | 962 |